**Computed electron affinities of radicals (gas phase, 298.15 K, ±0.02 eV)**

| radical | anion | electron affinity (eV) |
| --- | --- | --- |
| [S]c1ccc(Cl)[nH]1 | [S-]c1ccc(Cl)[nH]1 | 2.127 |
| [S]c1ccc(S)[nH]1 | [S-]c1ccc(S)[nH]1 | 2.197 |
| SC1=CC=C(S)[N]1 | Sc1ccc(S)[n-]1 | 2.228 |
| C1=C(c2ccccc2)[N]C(c2ccccc2)=C1 | c1ccc(-c2ccc(-c3ccccc3)[n-]2)cc1 | 2.421 |
| SC1=CC=C(Cl)[N]1 | Sc1ccc(Cl)[n-]1 | 2.443 |
| [C]#CCc1cc(Br)[nH]n1 | [C-]#CCc1cc(Br)[nH]n1 | 3.128 |
| [C]#CCc1cc(-c2ccncc2)[nH]n1 | [C-]#CCc1cc(-c2ccncc2)[nH]n1 | 3.189 |
| BrC1=N[N]C(c2ccccc2)=C1 | Brc1cc(-c2ccccc2)[n-]n1 | 3.267 |
| C#CCC1=N[N]C(Br)=C1 | C#CCc1cc(Br)[n-]n1 | 3.296 |
| C#CCC1=N[N]C(c2ccncc2)=C1 | C#CCc1cc(-c2ccncc2)[n-]n1 | 3.319 |